Vibrations (calculated, gas phase, harmonic)

**COC/C=C/[C@@H](O)CCl, C6H11ClO2**

Frequencies (harmonic, cm-1): 33, 66, 91, 96, 133, 211, 224, 241, 314, 355, 385, 404, 477, 539, 652, 760, 817, 873, 951, 963, 1002, 1020, 1060, 1101, 1151, 1170, 1186, 1209, 1225, 1244, 1274, 1298, 1322, 1339, 1378, 1402, 1431, 1475, 1478, 1496, 1500, 1518, 1726, 2989, 2996, 2996, 3061, 3090, 3092, 3142, 3143, 3164, 3187, 3808
Zero-point energy: 104.7 kcal/mol
Entropy at 298.15 K (vibrations below 60 cm^-1 counted as 60): 433.1 J/(mol K)
Rotational constants (GHz): 4.683, 0.430, 0.421

**COC/C=C/[C@@H](O)CN, C6H13NO2**

Frequencies (harmonic, cm-1): 60, 71, 93, 100, 172, 221, 229, 243, 255, 295, 337, 423, 512, 557, 574, 720, 792, 837, 905, 934, 991, 998, 1014, 1046, 1078, 1089, 1173, 1181, 1184, 1188, 1233, 1271, 1272, 1303, 1326, 1327, 1374, 1405, 1424, 1454, 1481, 1500, 1502, 1507, 1522, 1658, 1740, 2940, 2960, 2983, 2993, 3013, 3048, 3095, 3140, 3178, 3185, 3513, 3603, 3740
Zero-point energy: 121.5 kcal/mol
Entropy at 298.15 K (vibrations below 60 cm^-1 counted as 60): 430.3 J/(mol K)
Rotational constants (GHz): 4.507, 0.587, 0.538

**COC/C=C\[C@@H](O)Cl, C5H9ClO2**

Frequencies (harmonic, cm-1): 57, 86, 139, 173, 226, 259, 283, 370, 405, 452, 548, 639, 766, 812, 837, 864, 931, 977, 997, 1058, 1138, 1186, 1192, 1223, 1248, 1273, 1329, 1380, 1403, 1431, 1480, 1496, 1500, 1511, 1516, 1704, 3021, 3031, 3095, 3096, 3128, 3156, 3157, 3179, 3522
Zero-point energy: 87.6 kcal/mol
Entropy at 298.15 K (vibrations below 60 cm^-1 counted as 60): 391.2 J/(mol K)
Rotational constants (GHz): 2.396, 1.228, 1.084

**COC/C=C\[C@@H](O)F, C5H9FO2**

Frequencies (harmonic, cm-1): 41, 93, 150, 174, 236, 239, 300, 361, 471, 542, 576, 690, 734, 799, 870, 971, 981, 999, 1030, 1089, 1145, 1171, 1188, 1226, 1250, 1282, 1358, 1389, 1412, 1442, 1480, 1500, 1512, 1519, 1526, 1703, 3010, 3020, 3062, 3076, 3116, 3149, 3174, 3194, 3633
Zero-point energy: 88.5 kcal/mol
Entropy at 298.15 K (vibrations below 60 cm^-1 counted as 60): 382.8 J/(mol K)
Rotational constants (GHz): 2.822, 1.628, 1.339

**COC/C=C/[C@@H](O)SC, C6H12O2S**

Frequencies (harmonic, cm-1): 43, 64, 92, 112, 137, 152, 182, 220, 242, 303, 355, 363, 413, 435, 491, 693, 702, 748, 843, 934, 952, 980, 987, 1007, 1018, 1097, 1141, 1164, 1187, 1210, 1230, 1276, 1303, 1318, 1338, 1354, 1399, 1409, 1474, 1476, 1489, 1495, 1500, 1518, 1720, 2990, 2995, 3014, 3054, 3059, 3090, 3140, 3149, 3153, 3160, 3184, 3826
Zero-point energy: 110.6 kcal/mol
Entropy at 298.15 K (vibrations below 60 cm^-1 counted as 60): 446.0 J/(mol K)
Rotational constants (GHz): 2.253, 0.703, 0.605

**COC/C=C\[C@@H](O)SC, C6H12O2S**

Frequencies (harmonic, cm-1): 54, 80, 91, 132, 143, 155, 200, 231, 262, 281, 391, 404, 454, 548, 663, 740, 755, 790, 811, 864, 932, 971, 980, 992, 998, 1054, 1130, 1153, 1188, 1220, 1229, 1261, 1328, 1342, 1352, 1401, 1429, 1474, 1478, 1479, 1494, 1496, 1502, 1514, 1701, 3017, 3026, 3049, 3059, 3090, 3099, 3139, 3151, 3155, 3155, 3172, 3604
Zero-point energy: 111.3 kcal/mol
Entropy at 298.15 K (vibrations below 60 cm^-1 counted as 60): 434.5 J/(mol K)
Rotational constants (GHz): 2.186, 0.897, 0.815